## Computed bonds broken and formed (isolated molecules, 298.15 K, bond dissociation enthalpies in kJ/mol, from a machine-learned potential, ±2 kJ/mol)

O=CC(=O)c1cccs1 + methane (C) -> acetaldehyde (CC=O) + 2-formylthiophene (O=Cc1cccs1); broken C-C in O=CC(=O)c1cccs1 302.7, C-H in methane (C) 438.0; formed C-C in acetaldehyde (CC=O) 353.0, C-H in 2-formylthiophene (O=Cc1cccs1) 377.6; ΔH 740.7 - 730.6 = 10.1 kJ/mol

CS(=O)(=O)c1cc2ccc(CN)cc2o1 + methane (C) -> dimethyl sulfone (CS(C)(=O)=O) + NCc1ccc2ccoc2c1; broken S-C in CS(=O)(=O)c1cc2ccc(CN)cc2o1 359.2, C-H in methane (C) 438.0; formed S-C in dimethyl sulfone (CS(C)(=O)=O) 302.3, C-H in NCc1ccc2ccoc2c1 498.9; ΔH 797.2 - 801.2 = -4.0 kJ/mol